## Torsional energies, computed (gas phase, the rest relaxed at each angle, atoms numbered as in the SMILES, hydrogens last, from a machine-learned potential, ±0.4 kJ/mol)

### C[C@@H](Cl)CN

C1-C2-C4-N5 angle (degrees): energy (kJ/mol)
- -150: 17
- -120: 35
- -90: 25
- -60: 12
- -30: 18
- 0: 29
- 30: 17
- 60: 4
- 90: 10
- 120: 19
- 150: 7
- 180: 0

### CC(=S)Cc1ccccc1

C1-C2-C4-C5 angle (degrees): energy (kJ/mol)
- -150: 8
- -120: 9
- -90: 2
- -60: 0
- -30: 4
- 0: 8
- 30: 4
- 60: 0
- 90: 2
- 120: 9
- 150: 8
- 180: 6

### c1cc([C@@H]2CCN2)ccn1

C2-C3-C4-C5 angle (degrees): energy (kJ/mol)
- -150: 8
- -120: 2
- -90: 0
- -60: 3
- -30: 8
- 0: 11
- 30: 8
- 60: 2
- 90: 0
- 120: 3
- 150: 7
- 180: 11

### Clc1ccc(/C=C/CBr)cc1

C6-C7-C8-Br9 angle (degrees): energy (kJ/mol)
- -150: 7
- -120: 0
- -90: 3
- -60: 11
- -30: 9
- 0: 6
- 30: 9
- 60: 11
- 90: 3
- 120: 0
- 150: 7
- 180: 15

### O=[N+]([O-])c1ccc(-c2ccon2)cc1

C6-C7-C8-C9 angle (degrees): energy (kJ/mol)
- -150: 1
- -120: 8
- -90: 14
- -60: 8
- -30: 1
- 0: 0
- 30: 1
- 60: 8
- 90: 14
- 120: 8
- 150: 1
- 180: 0